# Bond lengths and angles of O=C(Br)C[N+](=O)[O-], computed (gas phase, atoms numbered as in the SMILES, hydrogens last)

bond: length (Å)
- O1=C2: 1.178
- C2-Br3: 1.941
- C2-C4: 1.510
- C4-N5: 1.490
- N5=O6: 1.219
- N5-O7: 1.219

angle: value (degrees)
- O1-C2-Br3: 122.7
- O1-C2-C4: 127.1
- Br3-C2-C4: 110.2
- C2-C4-N5: 109.1
- C4-N5-O6: 116.7
- C4-N5-O7: 116.7
- O6-N5-O7: 126.6